**Proton affinities, calculated (isolated molecules, 298.15 K, ±2 kJ/mol)**

O=[N+]([O-])c1ccc(C(CC2CC2)=NO)cc1

ion formed                               atom  proton affinity (kJ/mol)
O=[N+]([O-])c1ccc(C(CC2CC2)=[NH+]O)cc1   N     866.3
O=[N+]([O-])c1ccc(C(CC2CC2)=N[OH2+])cc1  O     773.1

OCC(=NO)C(F)(F)F

ion formed             atom  proton affinity (kJ/mol)
OCC(=[NH+]O)C(F)(F)F   N     818.2
ON=C(C[OH2+])C(F)(F)F  O     754.0

OCC(=NO)c1cccs1

ion formed            atom  proton affinity (kJ/mol)
OCC(=[NH+]O)c1cccs1   N     904.3
OCC(=N[OH2+])c1cccs1  O     809.2

OCC(O)=NO

ion formed      atom  proton affinity (kJ/mol)
OCC(O)=[NH+]O   N     871.2
OCC(O)=N[OH2+]  O     775.0
OCC([OH2+])=NO  O     722.6

ON=C(CB(O)O)C1CCC1

ion formed              atom  proton affinity (kJ/mol)
O[NH+]=C(CB(O)O)C1CCC1  N     920.0

ON=C(CC1CCC1)c1ccc(F)cc1

ion formed                     atom  proton affinity (kJ/mol)
O[NH+]=C(CC1CCC1)c1ccc(F)cc1   N     900.1
[OH2+]N=C(CC1CCC1)c1ccc(F)cc1  O     788.9

ON=C(CC1CO1)c1ccncc1

ion formed                atom  proton affinity (kJ/mol)
ON=C(CC1CO1)c1cc[nH+]cc1  N     960.1
O[NH+]=C(CC1CO1)c1ccncc1  N     891.5
ON=C(CC1C[OH+]1)c1ccncc1  O     838.0

ON=C(CCl)CCCl

ion formed          atom  proton affinity (kJ/mol)
O[NH+]=C(CCl)CCCl   N     851.0
[OH2+]N=C(CCl)CCCl  O     772.6

ON=C(COC(F)(F)F)B(O)O

ion formed                  atom  proton affinity (kJ/mol)
O[NH+]=C(COC(F)(F)F)B(O)O   N     859.8
OB(O)C(COC(F)(F)F)=N[OH2+]  O     771.7
ON=C(COC(F)(F)F)B(O)[OH2+]  O     770.8

ON=C(Cc1ccc(F)cc1)B(O)O

ion formed                    atom  proton affinity (kJ/mol)
O[NH+]=C(Cc1ccc(F)cc1)B(O)O   N     881.0
OB(O)C(Cc1ccc(F)cc1)=N[OH2+]  O     802.1

ON=C(Cc1ccc(F)cc1)c1ccc(F)cc1

ion formed                          atom  proton affinity (kJ/mol)
O[NH+]=C(Cc1ccc(F)cc1)c1ccc(F)cc1   N     892.3
[OH2+]N=C(Cc1ccc(F)cc1)c1ccc(F)cc1  O     790.6

ON=C(Cc1ccccc1)Cc1ccco1

ion formed                    atom  proton affinity (kJ/mol)
O[NH+]=C(Cc1ccccc1)Cc1ccco1   N     919.8
[OH2+]N=C(Cc1ccccc1)Cc1ccco1  O     830.8